# Conformers, computed (gas phase, atoms numbered as in the SMILES, hydrogens last, ±0.004 eV)

## C=CC/C=C\SC

{"conformer": "1", "shape": "C1-C2-C3-C4 -119°; C2-C3-C4-C5 -102°; C4-C5-S6-C7 -154°", "relative_energy_ev": 0.000}
{"conformer": "2", "shape": "C1-C2-C3-C4 -9°; C2-C3-C4-C5 94°; C4-C5-S6-C7 153°", "relative_energy_ev": 0.003}
{"conformer": "3", "shape": "C1-C2-C3-C4 -119°; C2-C3-C4-C5 -117°; C4-C5-S6-C7 173°", "relative_energy_ev": 0.008}
{"conformer": "4", "shape": "C1-C2-C3-C4 115°; C2-C3-C4-C5 -88°; C4-C5-S6-C7 -155°", "relative_energy_ev": 0.013}
{"conformer": "5", "shape": "C1-C2-C3-C4 -121°; C2-C3-C4-C5 137°; C4-C5-S6-C7 -161°", "relative_energy_ev": 0.021}

## C=CC/C=C\c1ccc(F)cc1

{"conformer": "1", "shape": "C1-C2-C3-C4 9°; C2-C3-C4-C5 -104°; C4-C5-C6-C7 -143°", "relative_energy_ev": 0.000}
{"conformer": "2", "shape": "C1-C2-C3-C4 -129°; C2-C3-C4-C5 109°; C4-C5-C6-C7 -42°", "relative_energy_ev": 0.033}
{"conformer": "3", "shape": "C1-C2-C3-C4 -118°; C2-C3-C4-C5 -110°; C4-C5-C6-C7 -140°", "relative_energy_ev": 0.040}
{"conformer": "4", "shape": "C1-C2-C3-C4 -115°; C2-C3-C4-C5 -115°; C4-C5-C6-C7 94°", "relative_energy_ev": 0.100}

## C=CCC=O

{"conformer": "1", "shape": "C1-C2-C3-C4 -108°; C2-C3-C4-O5 -116°", "relative_energy_ev": 0.000}
{"conformer": "2", "shape": "C1-C2-C3-C4 118°; C2-C3-C4-O5 -130°", "relative_energy_ev": 0.015}
{"conformer": "3", "shape": "C1-C2-C3-C4 21°; C2-C3-C4-O5 -119°", "relative_energy_ev": 0.032}
{"conformer": "4", "shape": "C1-C2-C3-C4 -3°; C2-C3-C4-O5 -2°", "relative_energy_ev": 0.083}

## C=CCCC(C)=O

{"conformer": "1", "shape": "C1-C2-C3-C4 -116°; C2-C3-C4-C5 -68°; C3-C4-C5-C6 168°", "relative_energy_ev": 0.000}
{"conformer": "2", "shape": "C1-C2-C3-C4 -118°; C2-C3-C4-C5 -178°; C3-C4-C5-C6 -178°", "relative_energy_ev": 0.008}
{"conformer": "3", "shape": "C1-C2-C3-C4 0°; C2-C3-C4-C5 180°; C3-C4-C5-C6 -180°", "relative_energy_ev": 0.014}
{"conformer": "4", "shape": "C1-C2-C3-C4 -4°; C2-C3-C4-C5 -64°; C3-C4-C5-C6 -45°", "relative_energy_ev": 0.037}

## C=CCC/C=C/C#CC

{"conformer": "1", "shape": "C1-C2-C3-C4 -118°; C2-C3-C4-C5 -176°; C3-C4-C5-C6 -118°", "relative_energy_ev": 0.000}
{"conformer": "2", "shape": "C1-C2-C3-C4 -121°; C2-C3-C4-C5 -66°; C3-C4-C5-C6 118°", "relative_energy_ev": 0.003}
{"conformer": "3", "shape": "C1-C2-C3-C4 -117°; C2-C3-C4-C5 179°; C3-C4-C5-C6 118°", "relative_energy_ev": 0.003}
{"conformer": "4", "shape": "C1-C2-C3-C4 -118°; C2-C3-C4-C5 65°; C3-C4-C5-C6 119°", "relative_energy_ev": 0.005}
{"conformer": "5", "shape": "C1-C2-C3-C4 -118°; C2-C3-C4-C5 67°; C3-C4-C5-C6 -119°", "relative_energy_ev": 0.015}

## C=CCC/C=C\C#CC

{"conformer": "1", "shape": "C1-C2-C3-C4 -117°; C2-C3-C4-C5 -176°; C3-C4-C5-C6 -113°", "relative_energy_ev": 0.000}
{"conformer": "2", "shape": "C1-C2-C3-C4 -117°; C2-C3-C4-C5 179°; C3-C4-C5-C6 112°", "relative_energy_ev": 0.000}
{"conformer": "3", "shape": "C1-C2-C3-C4 -118°; C2-C3-C4-C5 65°; C3-C4-C5-C6 114°", "relative_energy_ev": 0.003}
{"conformer": "4", "shape": "C1-C2-C3-C4 123°; C2-C3-C4-C5 68°; C3-C4-C5-C6 -113°", "relative_energy_ev": 0.004}
{"conformer": "5", "shape": "C1-C2-C3-C4 -122°; C2-C3-C4-C5 65°; C3-C4-C5-C6 -117°", "relative_energy_ev": 0.006}